Conformers, computed (gas phase, atoms numbered as in the SMILES, hydrogens last, machine-learned potential, ±0.4 kJ/mol)

**C=C(/C=C/[C@@H]1CO1)[S@@](C)=O**

| conformer | shape | energy above the lowest (kJ/mol) |
| --- | --- | --- |
| 1 | C1-C2-C3-C4 -169°; C3-C4-C5-C6 -153°; C1-C2-S8-C9 -108° | 0.0 |
| 2 | C1-C2-C3-C4 -168°; C3-C4-C5-C6 70°; C1-C2-S8-C9 -107° | 3.0 |
| 3 | C1-C2-C3-C4 36°; C3-C4-C5-C6 66°; C1-C2-S8-C9 -115° | 7.1 |
| 4 | C1-C2-C3-C4 170°; C3-C4-C5-C6 68°; C1-C2-S8-C9 108° | 7.9 |

**C=C(/C=C/[C@@H]1CO1)[S@](C)=O**

| conformer | shape | energy above the lowest (kJ/mol) |
| --- | --- | --- |
| 1 | C1-C2-C3-C4 169°; C3-C4-C5-C6 67°; C1-C2-S8-C9 106° | 0.0 |
| 2 | C1-C2-C3-C4 -168°; C3-C4-C5-C6 71°; C1-C2-S8-C9 -109° | 5.8 |
| 3 | C1-C2-C3-C4 -37°; C3-C4-C5-C6 72°; C1-C2-S8-C9 116° | 6.0 |
| 4 | C1-C2-C3-C4 169°; C3-C4-C5-C6 -36°; C1-C2-S8-C9 109° | 7.1 |
| 5 | C1-C2-C3-C4 -31°; C3-C4-C5-C6 63°; C1-C2-S8-C9 -104° | 13.0 |

**C=C(/C=C\[C@@H]1CO1)[S@@](C)=O**

| conformer | shape | energy above the lowest (kJ/mol) |
| --- | --- | --- |
| 1 | C1-C2-C3-C4 46°; C3-C4-C5-C6 -142°; C1-C2-S8-C9 -114° | 0.0 |
| 2 | C1-C2-C3-C4 -160°; C3-C4-C5-C6 -138°; C1-C2-S8-C9 -115° | 5.2 |
| 3 | C1-C2-C3-C4 -61°; C3-C4-C5-C6 -157°; C1-C2-S8-C9 -116° | 7.8 |
| 4 | C1-C2-C3-C4 -48°; C3-C4-C5-C6 -166°; C1-C2-S8-C9 114° | 8.7 |

**C=C(/C=C\[C@@H]1CO1)[S@](C)=O**

| conformer | shape | energy above the lowest (kJ/mol) |
| --- | --- | --- |
| 1 | C1-C2-C3-C4 164°; C3-C4-C5-C6 -171°; C1-C2-S8-C9 116° | 0.0 |
| 2 | C1-C2-C3-C4 -52°; C3-C4-C5-C6 -161°; C1-C2-S8-C9 115° | 0.3 |
| 3 | C1-C2-C3-C4 43°; C3-C4-C5-C6 -139°; C1-C2-S8-C9 112° | 2.9 |
| 4 | C1-C2-C3-C4 -37°; C3-C4-C5-C6 -60°; C1-C2-S8-C9 114° | 5.5 |
| 5 | C1-C2-C3-C4 159°; C3-C4-C5-C6 -74°; C1-C2-S8-C9 111° | 8.6 |

**CC(C)(C)c1cnnc2c1CNCCCS2**

| conformer | shape | energy above the lowest (kJ/mol) |
| --- | --- | --- |
| 1 | C1-C2-C5-C6 112° | 0.0 |
| 2 | C1-C2-C5-C6 124° | 2.9 |
| 3 | C1-C2-C5-C6 7° | 8.6 |
| 4 | C1-C2-C5-C6 173° | 10.7 |
| 5 | C1-C2-C5-C6 12° | 10.7 |

**CP(C)C[C@@H](CC=O)c1ccc(N)cc1**

| conformer | shape | energy above the lowest (kJ/mol) |
| --- | --- | --- |
| 1 | C1-P2-C4-C5 -170°; P2-C4-C5-C6 175°; C4-C5-C6-C7 -70°; C5-C6-C7-O8 -4°; C4-C5-C9-C10 -70° | 0.0 |
| 2 | C1-P2-C4-C5 177°; P2-C4-C5-C6 53°; C4-C5-C6-C7 -86°; C5-C6-C7-O8 -28°; C4-C5-C9-C10 106° | 2.7 |
| 3 | C1-P2-C4-C5 -76°; P2-C4-C5-C6 168°; C4-C5-C6-C7 -72°; C5-C6-C7-O8 -5°; C4-C5-C9-C10 119° | 3.9 |
| 4 | C1-P2-C4-C5 -95°; P2-C4-C5-C6 -70°; C4-C5-C6-C7 -69°; C5-C6-C7-O8 120°; C4-C5-C9-C10 79° | 4.9 |
| 5 | C1-P2-C4-C5 180°; P2-C4-C5-C6 69°; C4-C5-C6-C7 -176°; C5-C6-C7-O8 -134°; C4-C5-C9-C10 112° | 5.7 |